Vibrations, calculated (gas phase, harmonic)

COC(=O)[C@@](C)(OC(=O)n1nnnc1F)c1cnsn1, C8H7FN6O4S

Vibrational wavenumbers, cm⁻¹: 22, 26, 36, 41, 53, 74, 122, 147, 153, 160, 174, 207, 218, 235, 262, 277, 308, 332, 334, 367, 390, 456, 501, 534, 557, 617, 649, 699, 712, 719, 735, 754, 767, 803, 819, 848, 864, 910, 912, 940, 970, 989, 1015, 1109, 1137, 1152, 1165, 1170, 1186, 1212, 1226, 1247, 1321, 1348, 1351, 1374, 1392, 1417, 1479, 1493, 1498, 1499, 1505, 1506, 1527, 1639, 1803, 1851, 3069, 3073, 3157, 3160, 3178, 3194, 3240
Zero-point energy: 110.6 kcal/mol
Entropy at 298.15 K (vibrations below 60 cm^-1 counted as 60): 581.2 J/(mol K)
Rotational constants (GHz): 0.526, 0.208, 0.166

C=CC/C(CP(C)C)=N\O, C7H14NOP

Vibrational wavenumbers, cm⁻¹: 33, 36, 69, 88, 110, 179, 195, 199, 222, 257, 284, 298, 326, 379, 407, 440, 562, 613, 679, 699, 725, 736, 805, 838, 864, 898, 916, 936, 943, 960, 966, 980, 1027, 1107, 1156, 1216, 1232, 1284, 1317, 1318, 1332, 1333, 1401, 1453, 1457, 1464, 1469, 1476, 1479, 1487, 1687, 1705, 3024, 3027, 3030, 3061, 3095, 3113, 3115, 3118, 3126, 3131, 3142, 3168, 3236, 3849
Zero-point energy: 126.2 kcal/mol
Entropy at 298.15 K (vibrations below 60 cm^-1 counted as 60): 474.0 J/(mol K)
Rotational constants (GHz): 1.534, 0.683, 0.517